## Bonds broken and formed (computed, isolated molecules, 298.15 K, bond dissociation enthalpies in kJ/mol, from a machine-learned potential, ±2 kJ/mol)

O=c1ccoc(CF)c1 + ClCl → O=c1cc(CF)occ1Cl + Cl; broken C-H in O=c1ccoc(CF)c1 487.7, Cl-Cl in ClCl 242.0; formed C-Cl in O=c1cc(CF)occ1Cl 406.1, H-Cl in Cl 431.1; ΔH 729.7 - 837.2 = -107.5 kJ/mol